## Computed conformers (gas phase, atoms numbered as in the SMILES, hydrogens last, machine-learned potential, ±0.4 kJ/mol)

### C=C(CO)CO/C=C/[Si](C)(C)C

conformer: shape | relative energy (kJ/mol)
- 1: C1-C2-C3-O4 136°; C2-C3-O4-H17 75°; C1-C2-C5-O6 137°; C2-C5-O6-C7 -179°; C5-O6-C7-C8 -2° | 0.00
- 2: C1-C2-C3-O4 123°; C2-C3-O4-H17 161°; C1-C2-C5-O6 124°; C2-C5-O6-C7 176°; C5-O6-C7-C8 1° | 2.59
- 3: C1-C2-C3-O4 3°; C2-C3-O4-H17 68°; C1-C2-C5-O6 -143°; C2-C5-O6-C7 73°; C5-O6-C7-C8 0° | 2.79
- 4: C1-C2-C3-O4 130°; C2-C3-O4-H17 173°; C1-C2-C5-O6 9°; C2-C5-O6-C7 80°; C5-O6-C7-C8 -4° | 6.06
- 5: C1-C2-C3-O4 6°; C2-C3-O4-H17 68°; C1-C2-C5-O6 -120°; C2-C5-O6-C7 -179°; C5-O6-C7-C8 0° | 6.70

### C=C(CO)CO/C=C\[Si](C)(C)C

- 1: C1-C2-C3-O4 138°; C2-C3-O4-H17 74°; C1-C2-C5-O6 136°; C2-C5-O6-C7 -73°; C5-O6-C7-C8 168° | 0.00
- 2: C1-C2-C3-O4 127°; C2-C3-O4-H17 154°; C1-C2-C5-O6 131°; C2-C5-O6-C7 -65°; C5-O6-C7-C8 165° | 0.74
- 3: C1-C2-C3-O4 104°; C2-C3-O4-H17 51°; C1-C2-C5-O6 -133°; C2-C5-O6-C7 177°; C5-O6-C7-C8 162° | 2.77
- 4: C1-C2-C3-O4 -105°; C2-C3-O4-H17 -51°; C1-C2-C5-O6 130°; C2-C5-O6-C7 174°; C5-O6-C7-C8 165° | 2.79
- 5: C1-C2-C3-O4 115°; C2-C3-O4-H17 -60°; C1-C2-C5-O6 -4°; C2-C5-O6-C7 -179°; C5-O6-C7-C8 167° | 3.59

### C=C(CO)CO/C=C/c1ccc(C(F)(F)F)cc1

- 1: C1-C2-C3-O4 133°; C2-C3-O4-H23 74°; C1-C2-C5-O6 146°; C2-C5-O6-C7 -76°; C5-O6-C7-C8 4° | 0.00
- 2: C1-C2-C3-O4 120°; C2-C3-O4-H23 -63°; C1-C2-C5-O6 0°; C2-C5-O6-C7 180°; C5-O6-C7-C8 1° | 0.14
- 3: C1-C2-C3-O4 103°; C2-C3-O4-H23 52°; C1-C2-C5-O6 -132°; C2-C5-O6-C7 -176°; C5-O6-C7-C8 -3° | 0.85
- 4: C1-C2-C3-O4 7°; C2-C3-O4-H23 68°; C1-C2-C5-O6 -119°; C2-C5-O6-C7 -180°; C5-O6-C7-C8 1° | 1.81
- 5: C1-C2-C3-O4 -9°; C2-C3-O4-H23 -60°; C1-C2-C5-O6 -6°; C2-C5-O6-C7 -179°; C5-O6-C7-C8 -2° | 5.14

### C=C(CO)CO/C=C\c1ccc(C(F)(F)F)cc1

- 1: C1-C2-C3-O4 118°; C2-C3-O4-H23 -65°; C1-C2-C5-O6 123°; C2-C5-O6-C7 -71°; C5-O6-C7-C8 168° | 0.00
- 2: C1-C2-C3-O4 6°; C2-C3-O4-H23 64°; C1-C2-C5-O6 126°; C2-C5-O6-C7 -69°; C5-O6-C7-C8 176° | 1.68
- 3: C1-C2-C3-O4 107°; C2-C3-O4-H23 56°; C1-C2-C5-O6 -127°; C2-C5-O6-C7 -174°; C5-O6-C7-C8 -178° | 2.63
- 4: C1-C2-C3-O4 119°; C2-C3-O4-H23 -65°; C1-C2-C5-O6 119°; C2-C5-O6-C7 158°; C5-O6-C7-C8 174° | 2.68
- 5: C1-C2-C3-O4 6°; C2-C3-O4-H23 -170°; C1-C2-C5-O6 126°; C2-C5-O6-C7 170°; C5-O6-C7-C8 -178° | 5.12

### C=C(CO)CO/C=C/c1ccc(F)cc1

- 1: C1-C2-C3-O4 -105°; C2-C3-O4-H20 -51°; C1-C2-C5-O6 130°; C2-C5-O6-C7 -180°; C5-O6-C7-C8 -1° | 0.00
- 2: C1-C2-C3-O4 7°; C2-C3-O4-H20 67°; C1-C2-C5-O6 -119°; C2-C5-O6-C7 -180°; C5-O6-C7-C8 1° | 1.55
- 3: C1-C2-C3-O4 124°; C2-C3-O4-H20 162°; C1-C2-C5-O6 123°; C2-C5-O6-C7 178°; C5-O6-C7-C8 0° | 2.39
- 4: C1-C2-C3-O4 118°; C2-C3-O4-H20 -62°; C1-C2-C5-O6 2°; C2-C5-O6-C7 82°; C5-O6-C7-C8 -7° | 2.50
- 5: C1-C2-C3-O4 116°; C2-C3-O4-H20 172°; C1-C2-C5-O6 -15°; C2-C5-O6-C7 -79°; C5-O6-C7-C8 4° | 3.25

### C=C(CO)CO/C=C\c1ccc(F)cc1

- 1: C1-C2-C3-O4 128°; C2-C3-O4-H20 151°; C1-C2-C5-O6 133°; C2-C5-O6-C7 -67°; C5-O6-C7-C8 147° | 0.00
- 2: C1-C2-C3-O4 -105°; C2-C3-O4-H20 -57°; C1-C2-C5-O6 129°; C2-C5-O6-C7 169°; C5-O6-C7-C8 179° | 1.31
- 3: C1-C2-C3-O4 8°; C2-C3-O4-H20 64°; C1-C2-C5-O6 133°; C2-C5-O6-C7 -69°; C5-O6-C7-C8 156° | 1.42
- 4: C1-C2-C3-O4 -137°; C2-C3-O4-H20 -79°; C1-C2-C5-O6 -138°; C2-C5-O6-C7 -178°; C5-O6-C7-C8 162° | 1.57
- 5: C1-C2-C3-O4 117°; C2-C3-O4-H20 -62°; C1-C2-C5-O6 2°; C2-C5-O6-C7 -168°; C5-O6-C7-C8 -173° | 2.57